Bonds broken and formed (calculated, gas phase, 298.15 K, bond dissociation enthalpies in kJ/mol, machine-learned potential, ±2 kJ/mol):

CNC(=O)C(N)CC(=O)O + S (hydrogen sulfide) -> NS + CNC(=O)CCC(=O)O: ΔH 54 kJ/mol
  broken: N-C in CNC(=O)C(N)CC(=O)O 347, S-H in S (hydrogen sulfide) 380
  formed: N-S in NS 279, C-H in CNC(=O)CCC(=O)O 394